**Bonds broken and formed (calculated, isolated molecules, 298.15 K, bond dissociation enthalpies in kcal/mol, ±0.5 kcal/mol)**

N#Cc1nc(CN)c[nH]1 + ammonia, N → hydrazine, NN + Cc1c[nH]c(C#N)n1; broken N-C in N#Cc1nc(CN)c[nH]1 75.6, N-H in ammonia, N 107.2; formed N-N in hydrazine, NN 65.4, C-H in Cc1c[nH]c(C#N)n1 92.1; ΔH 182.8 - 157.5 = 25.3 kcal/mol